**Bonds broken and formed, calculated (isolated molecules, 298.15 K, bond dissociation enthalpies in kcal/mol, ±0.6 kcal/mol)**

Cc1cccc(C=CC[N+](=O)[O-])c1 + hydrogen fluoride (F) → O=[N+]([O-])CC=Cc1cccc(F)c1 + methane (C); broken C-C in Cc1cccc(C=CC[N+](=O)[O-])c1 103.6, F-H in hydrogen fluoride (F) 136.3; formed C-F in O=[N+]([O-])CC=Cc1cccc(F)c1 126.5, C-H in methane (C) 104.7; ΔH 239.9 - 231.2 = 8.7 kcal/mol

O=CC=Cc1ccccc1 + hydrogen fluoride (F) → O=CC=Cc1ccc(F)cc1 + hydrogen ([H][H]); broken C-H in O=CC=Cc1ccccc1 113.1, F-H in hydrogen fluoride (F) 136.3; formed C-F in O=CC=Cc1ccc(F)cc1 126.6, H-H in hydrogen ([H][H]) 104.1; ΔH 249.4 - 230.7 = 18.7 kcal/mol